## Bonds broken and formed, calculated (isolated molecules, 298.15 K, bond dissociation enthalpies in kJ/mol, ±2 kJ/mol)

CC(=O)CC(O)S(C)=O + ClCl → CC(=O)CCl + CS(=O)C(O)Cl: ΔH -69.5 kJ/mol
  broken: C-C in CC(=O)CC(O)S(C)=O 338.7, Cl-Cl in ClCl 242.0
  formed: C-Cl in CC(=O)CCl 318.9, C-Cl in CS(=O)C(O)Cl 331.3